# Calculated enthalpies of homolysis (isolated molecules, 298.15 K, machine-learned potential, ±1.9 kJ/mol)

## O=C1OC(Br)CC1Cl

| bond | radicals formed | enthalpy of homolysis (kJ/mol) |
| --- | --- | --- |
| C-Br | O=C1O[CH]CC1Cl + [Br] (bromine atom) | 286.1 |
| C-Cl | O=C1[CH]CC(Br)O1 + [Cl] (chlorine atom) | 313.4 |
| C-H | O=C1O[C](Br)CC1Cl + [H] (hydrogen atom) | 412.5 |
| C-H | O=C1OC(Br)[CH]C1Cl + [H] (hydrogen atom) | 411.7 |
| C-H | O=C1OC(Br)C[C]1Cl + [H] (hydrogen atom) | 379.0 |

## CCC1(C)CCN1

| bond | radicals formed | enthalpy of homolysis (kJ/mol) |
| --- | --- | --- |
| C-C | [CH3] (methyl radical) + [CH2]C1(C)CCN1 | 372.0 |
| C-C | [CH2]C (ethyl radical) + C[C]1CCN1 | 350.7 |
| C-C | CC[C]1CCN1 + [CH3] (methyl radical) | 354.9 |
| C-H | [CH2]CC1(C)CCN1 + [H] (hydrogen atom) | 422.9 |
| C-H | C[CH]C1(C)CCN1 + [H] (hydrogen atom) | 410.8 |
| C-H | [CH2]C1(CC)CCN1 + [H] (hydrogen atom) | 422.0 |
| C-H | CCC1(C)[CH]CN1 + [H] (hydrogen atom) | 426.2 |
| C-H | CCC1(C)C[CH]N1 + [H] (hydrogen atom) | 391.8 |
| N-H | CCC1(C)CC[N]1 + [H] (hydrogen atom) | 394.9 |

## COCCNC(C)=O

| bond | radicals formed | enthalpy of homolysis (kJ/mol) |
| --- | --- | --- |
| C-O | [CH3] (methyl radical) + CC(=O)NCC[O] | 350.7 |
| C-O | C[O] (methoxy radical) + [CH2]CNC(C)=O | 366.5 |
| C-C | [CH2]OC + [CH2]NC(C)=O | 341.4 |
| C-N | [CH2]COC + CC([NH])=O | 407.9 |
| C-N | COCC[NH] + C[C]=O (acetyl radical) | 407.8 |
| C-C | COCCN[C]=O + [CH3] (methyl radical) | 369.5 |
| C-H | [CH2]OCCNC(C)=O + [H] (hydrogen atom) | 403.4 |
| C-H | CO[CH]CNC(C)=O + [H] (hydrogen atom) | 402.3 |
| C-H | COC[CH]NC(C)=O + [H] (hydrogen atom) | 391.5 |
| N-H | COCC[N]C(C)=O + [H] (hydrogen atom) | 450.5 |
| C-H | [CH2]C(=O)NCCOC + [H] (hydrogen atom) | 412.0 |

## Fc1cc(Br)ccn1

| bond | radicals formed | enthalpy of homolysis (kJ/mol) |
| --- | --- | --- |
| C-F | [F] (fluorine atom) + Brc1c[c]ncc1 | 526.3 |
| C-Br | Fc1c[c]ccn1 + [Br] (bromine atom) | 339.7 |
| C-H | Fc1[c]c(Br)ccn1 + [H] (hydrogen atom) | 486.6 |
| C-H | Fc1cc(Br)[c]cn1 + [H] (hydrogen atom) | 485.7 |
| C-H | Fc1cc(Br)c[c]n1 + [H] (hydrogen atom) | 455.6 |

## COC(=O)c1ccc2cc[nH]c2c1

| bond | radicals formed | enthalpy of homolysis (kJ/mol) |
| --- | --- | --- |
| C-O | [CH3] (methyl radical) + [O]C(=O)c1ccc2cc[nH]c2c1 | 363.2 |
| C-O | C[O] (methoxy radical) + O=[C]c1ccc2cc[nH]c2c1 | 418.0 |
| C-C | CO[C]=O + [c]1ccc2cc[nH]c2c1 | 456.9 |
| C-H | [CH2]OC(=O)c1ccc2cc[nH]c2c1 + [H] (hydrogen atom) | 414.0 |
| C-H | COC(=O)c1[c]cc2cc[nH]c2c1 + [H] (hydrogen atom) | 476.8 |
| C-H | COC(=O)c1c[c]c2cc[nH]c2c1 + [H] (hydrogen atom) | 474.0 |
| C-H | COC(=O)c1ccc2[c]c[nH]c2c1 + [H] (hydrogen atom) | 502.2 |
| C-H | COC(=O)c1ccc2c[c][nH]c2c1 + [H] (hydrogen atom) | 498.5 |
| N-H | COC(=O)c1ccc2c(c1)[N]C=C2 + [H] (hydrogen atom) | 391.7 |
| C-H | COC(=O)c1[c]c2[nH]ccc2cc1 + [H] (hydrogen atom) | 479.5 |

## Clc1cc2ccccc2o1

| bond | radicals formed | enthalpy of homolysis (kJ/mol) |
| --- | --- | --- |
| C-Cl | [Cl] (chlorine atom) + [c]1cc2ccccc2o1 | 423.6 |
| C-H | Clc1[c]c2ccccc2o1 + [H] (hydrogen atom) | 507.8 |
| C-H | Clc1cc2[c]cccc2o1 + [H] (hydrogen atom) | 475.5 |
| C-H | Clc1cc2c[c]ccc2o1 + [H] (hydrogen atom) | 473.9 |
| C-H | Clc1cc2cc[c]cc2o1 + [H] (hydrogen atom) | 473.8 |
| C-H | Clc1cc2ccc[c]c2o1 + [H] (hydrogen atom) | 482.4 |

## NNC(N)=O

| bond | radicals formed | enthalpy of homolysis (kJ/mol) |
| --- | --- | --- |
| N-N | [NH2] (amino radical) + [NH]C(N)=O | 304.2 |
| C-N | [NH]N + N[C]=O | 325.8 |
| C-N | NN[C]=O + [NH2] (amino radical) | 406.4 |
| N-H | [NH]NC(N)=O + [H] (hydrogen atom) | 341.5 |
| N-H | N[N]C(N)=O + [H] (hydrogen atom) | 328.6 |
| N-H | [NH]C(=O)NN + [H] (hydrogen atom) | 452.3 |